Calculated conformers of C=C(CC)N(O)c1ccccc1 (isolated molecules, atoms numbered as in the SMILES, hydrogens last, machine-learned potential, ±0.004 eV)

conformer: shape | ΔE (eV)
1: C1-C2-C3-C4 -120°; C1-C2-N5-O6 -132°; C2-N5-O6-H20 -131°; C2-N5-C7-C8 -99° | 0.000
2: C1-C2-C3-C4 -116°; C1-C2-N5-O6 -8°; C2-N5-O6-H20 118°; C2-N5-C7-C8 -132° | 0.016
3: C1-C2-C3-C4 -118°; C1-C2-N5-O6 -2°; C2-N5-O6-H20 -67°; C2-N5-C7-C8 -148° | 0.055
4: C1-C2-C3-C4 116°; C1-C2-N5-O6 124°; C2-N5-O6-H20 -60°; C2-N5-C7-C8 124° | 0.077
5: C1-C2-C3-C4 -83°; C1-C2-N5-O6 129°; C2-N5-O6-H20 -107°; C2-N5-C7-C8 -137° | 0.081